Distorted molecules: calculated positions (bohr), displacements from the relaxed shape (bohr), forces (hartree/bohr, ±0.00018) and work on the way back, half of force times distance (hartree); atoms in the order of the SMILES, hydrogens last

**C[S@@](=O)c1cc([Si](C)(C)C)[nH]n1**

| atom | x (bohr) | y (bohr) | z (bohr) | dx (bohr) | dy (bohr) | dz (bohr) | Fx (hartree/bohr) | Fy (hartree/bohr) | Fz (hartree/bohr) | work (hartree) |
| --- | --- | --- | --- | --- | --- | --- | --- | --- | --- | --- |
| C1 | 1.307 | -7.162 | -4.681 | 0.070 | -0.029 | -0.041 | -0.0342 | 0.0141 | 0.0459 | 0.0023 |
| S2 | -1.576 | -5.218 | -4.954 | -0.007 | 0.030 | 0.017 | 0.0161 | -0.0027 | -0.0172 | 0.0002 |
| O3 | -3.557 | -6.371 | -3.391 | -0.011 | 0.016 | -0.039 | -0.0060 | -0.0041 | 0.0099 | 0.0002 |
| C4 | -0.408 | -2.585 | -3.264 | -0.005 | 0.023 | -0.012 | 0.0073 | 0.0009 | -0.0039 | 0.0000 |
| C5 | -1.462 | -1.630 | -1.020 | 0.018 | -0.014 | 0.022 | -0.0028 | -0.0109 | -0.0052 | 0.0000 |
| C6 | -0.055 | 0.403 | -0.344 | -0.048 | -0.074 | 0.109 | 0.0471 | 0.0259 | -0.0372 | 0.0041 |
| Si7 | -0.142 | 2.795 | 2.265 | 0.035 | 0.018 | 0.041 | -0.0095 | -0.0031 | -0.0136 | 0.0005 |
| C8 | 1.155 | 1.335 | 5.092 | 0.008 | 0.055 | -0.031 | 0.0025 | -0.0371 | 0.0030 | 0.0011 |
| C9 | -3.540 | 3.560 | 2.732 | 0.011 | -0.078 | 0.024 | 0.0015 | 0.0360 | -0.0117 | 0.0015 |
| C10 | 1.760 | 5.605 | 1.314 | 0.010 | 0.016 | 0.006 | 0.0025 | -0.0068 | -0.0160 | 0.0001 |
| N11 | 1.781 | 0.565 | -2.370 | 0.009 | 0.002 | -0.058 | -0.0278 | 0.0073 | 0.0453 | 0.0014 |
| N12 | 1.562 | -1.218 | -4.091 | -0.012 | 0.058 | -0.048 | -0.0151 | -0.0149 | 0.0008 | 0.0004 |
| H13 | 1.574 | -7.444 | -2.604 | 0.034 | 0.040 | 0.033 | -0.0010 | -0.0027 | -0.0190 | 0.0004 |
| H14 | 0.921 | -8.827 | -5.694 | 0.013 | 0.063 | -0.044 | -0.0030 | -0.0232 | -0.0096 | 0.0005 |
| H15 | 2.791 | -6.130 | -5.450 | -0.020 | -0.036 | 0.013 | 0.0274 | 0.0184 | -0.0148 | 0.0007 |
| H16 | -3.056 | -2.349 | -0.040 | 0.038 | 0.000 | 0.011 | -0.0087 | -0.0071 | 0.0040 | 0.0001 |
| H17 | 3.118 | 0.722 | 4.853 | -0.007 | -0.048 | -0.007 | -0.0016 | 0.0045 | -0.0005 | 0.0001 |
| H18 | 0.107 | -0.446 | 5.563 | -0.006 | -0.009 | -0.032 | 0.0055 | 0.0160 | -0.0034 | 0.0000 |
| H19 | 1.043 | 2.564 | 6.674 | 0.019 | 0.004 | -0.061 | -0.0001 | 0.0112 | 0.0169 | 0.0005 |
| H20 | -4.685 | 1.954 | 3.101 | -0.006 | -0.012 | -0.033 | -0.0083 | -0.0155 | 0.0085 | 0.0000 |
| H21 | -3.739 | 4.984 | 4.255 | 0.017 | 0.033 | -0.028 | -0.0014 | -0.0100 | -0.0039 | 0.0001 |
| H22 | -4.387 | 4.464 | 1.026 | -0.042 | -0.056 | 0.002 | 0.0090 | -0.0059 | 0.0093 | 0.0000 |
| H23 | 1.676 | 7.047 | 2.751 | 0.008 | 0.022 | -0.033 | 0.0009 | 0.0055 | 0.0058 | 0.0000 |
| H24 | 3.769 | 5.095 | 1.009 | 0.031 | -0.007 | -0.040 | -0.0104 | 0.0040 | 0.0012 | 0.0002 |
| H25 | 0.974 | 6.412 | -0.445 | -0.086 | -0.034 | -0.009 | 0.0058 | -0.0022 | 0.0067 | 0.0002 |
| H26 | 3.097 | 1.904 | -2.567 | -0.046 | 0.047 | -0.045 | 0.0042 | 0.0026 | -0.0012 | 0.0000 |

Sum of the work: 0.0149 hartree. Energy above the relaxed shape: 0.0151 hartree

**C=C[C@H](C[C@H](C=C)c1cccs1)c1cccs1**

| atom | x (bohr) | y (bohr) | z (bohr) | dx (bohr) | dy (bohr) | dz (bohr) | Fx (hartree/bohr) | Fy (hartree/bohr) | Fz (hartree/bohr) | work (hartree) |
| --- | --- | --- | --- | --- | --- | --- | --- | --- | --- | --- |
| C1 | 3.372 | -0.457 | -4.122 | 0.000 | 0.000 | 0.000 | -0.0016 | 0.0024 | 0.0115 | 0.0000 |
| C2 | 1.304 | 0.878 | -3.594 | 0.000 | 0.000 | 0.000 | -0.0217 | 0.0066 | -0.0548 | 0.0000 |
| C3 | 0.083 | 1.834 | -1.370 | -0.430 | 0.201 | -0.399 | 0.1432 | -0.0665 | 0.1394 | 0.0653 |
| C4 | -2.031 | 0.428 | -0.264 | 0.000 | 0.000 | 0.000 | -0.0478 | 0.0031 | -0.0185 | 0.0000 |
| C5 | -1.943 | -2.469 | -0.161 | 0.000 | 0.000 | 0.000 | 0.0066 | 0.0011 | -0.0034 | 0.0000 |
| C6 | -4.520 | -3.502 | 0.448 | 0.000 | 0.000 | 0.000 | -0.0004 | 0.0018 | 0.0002 | 0.0000 |
| C7 | -5.875 | -4.927 | -1.120 | 0.000 | 0.000 | 0.000 | 0.0003 | 0.0000 | 0.0000 | 0.0000 |
| C8 | 0.010 | -3.395 | 1.683 | 0.000 | 0.000 | 0.000 | 0.0009 | 0.0008 | -0.0004 | 0.0000 |
| C9 | 2.012 | -4.959 | 1.215 | 0.000 | 0.000 | 0.000 | -0.0002 | 0.0004 | 0.0009 | 0.0000 |
| C10 | 3.513 | -5.440 | 3.396 | 0.000 | 0.000 | 0.000 | 0.0004 | -0.0007 | -0.0009 | 0.0000 |
| C11 | 2.621 | -4.227 | 5.487 | 0.000 | 0.000 | 0.000 | -0.0006 | 0.0003 | 0.0000 | 0.0000 |
| S12 | -0.035 | -2.498 | 4.816 | 0.000 | 0.000 | 0.000 | 0.0005 | -0.0001 | 0.0000 | 0.0000 |
| C13 | 0.416 | 4.456 | -0.690 | 0.000 | 0.000 | 0.000 | -0.0256 | 0.0320 | -0.0221 | 0.0000 |
| C14 | 1.799 | 5.924 | 0.924 | 0.000 | 0.000 | 0.000 | 0.0032 | -0.0085 | 0.0022 | 0.0000 |
| C15 | 1.239 | 8.545 | 0.715 | 0.000 | 0.000 | 0.000 | -0.0009 | -0.0019 | -0.0011 | 0.0000 |
| C16 | -0.565 | 9.026 | -1.061 | 0.000 | 0.000 | 0.000 | -0.0038 | 0.0021 | -0.0038 | 0.0000 |
| S17 | -1.591 | 6.299 | -2.477 | 0.000 | 0.000 | 0.000 | -0.0019 | 0.0198 | 0.0009 | 0.0000 |
| H18 | 3.857 | -0.947 | -6.044 | 0.000 | 0.000 | 0.000 | -0.0018 | 0.0013 | 0.0003 | 0.0000 |
| H19 | 4.633 | -1.076 | -2.637 | 0.000 | 0.000 | 0.000 | 0.0002 | 0.0000 | 0.0016 | 0.0000 |
| H20 | 0.069 | 1.480 | -5.118 | 0.000 | 0.000 | 0.000 | 0.0061 | -0.0059 | -0.0207 | 0.0000 |
| H21 | 1.945 | 0.959 | 0.357 | 0.000 | 0.000 | 0.000 | -0.0387 | 0.0189 | -0.0360 | 0.0000 |
| H22 | -2.626 | 1.166 | 1.572 | 0.000 | 0.000 | 0.000 | 0.0048 | 0.0032 | -0.0024 | 0.0000 |
| H23 | -3.473 | 1.000 | -1.631 | 0.000 | 0.000 | 0.000 | -0.0219 | -0.0100 | 0.0055 | 0.0000 |
| H24 | -1.379 | -3.178 | -2.017 | 0.000 | 0.000 | 0.000 | -0.0002 | -0.0002 | 0.0004 | 0.0000 |
| H25 | -5.281 | -3.005 | 2.287 | 0.000 | 0.000 | 0.000 | -0.0001 | -0.0001 | 0.0000 | 0.0000 |
| H26 | -5.154 | -5.457 | -2.960 | 0.000 | 0.000 | 0.000 | 0.0000 | 0.0002 | 0.0000 | 0.0000 |
| H27 | -7.732 | -5.602 | -0.608 | 0.000 | 0.000 | 0.000 | 0.0004 | -0.0001 | 0.0002 | 0.0000 |
| H28 | 2.393 | -5.724 | -0.637 | 0.000 | 0.000 | 0.000 | 0.0001 | -0.0002 | -0.0002 | 0.0000 |
| H29 | 5.171 | -6.629 | 3.406 | 0.000 | 0.000 | 0.000 | -0.0005 | 0.0004 | 0.0001 | 0.0000 |
| H30 | 3.368 | -4.260 | 7.379 | 0.000 | 0.000 | 0.000 | 0.0001 | 0.0001 | 0.0002 | 0.0000 |
| H31 | 3.170 | 5.139 | 2.217 | 0.000 | 0.000 | 0.000 | 0.0001 | -0.0005 | -0.0001 | 0.0000 |
| H32 | 2.135 | 9.999 | 1.828 | 0.000 | 0.000 | 0.000 | 0.0002 | -0.0006 | 0.0001 | 0.0000 |
| H33 | -1.343 | 10.822 | -1.618 | 0.000 | 0.000 | 0.000 | 0.0006 | 0.0008 | 0.0008 | 0.0000 |

Sum of the work: 0.0653 hartree. Energy above the relaxed shape: 0.0795 hartree

**CC#CC[C@@H](N)[Si](C)(C)C**

| atom | x (bohr) | y (bohr) | z (bohr) | dx (bohr) | dy (bohr) | dz (bohr) | Fx (hartree/bohr) | Fy (hartree/bohr) | Fz (hartree/bohr) | work (hartree) |
| --- | --- | --- | --- | --- | --- | --- | --- | --- | --- | --- |
| C1 | -5.857 | -4.255 | -1.792 | -0.159 | -0.044 | 0.175 | 0.0799 | 0.0189 | -0.1799 | 0.0225 |
| C2 | -3.005 | -3.074 | -2.688 | 0.228 | 0.018 | -0.181 | -0.2244 | -0.0956 | 0.0642 | 0.0323 |
| C3 | -1.202 | -1.989 | -3.117 | -0.016 | 0.194 | -0.179 | 0.1612 | 0.0767 | -0.0192 | -0.0079 |
| C4 | 1.358 | -0.941 | -3.457 | 0.091 | 0.046 | -0.063 | -0.0026 | -0.0059 | 0.0481 | 0.0018 |
| C5 | 1.719 | 1.788 | -1.705 | 0.114 | 0.315 | 0.170 | 0.0409 | -0.1180 | -0.0193 | 0.0179 |
| N6 | -0.126 | 3.320 | -2.479 | 0.075 | -0.149 | 0.053 | 0.0353 | 0.1133 | -0.0584 | 0.0087 |
| Si7 | 1.695 | 0.899 | 1.813 | 0.111 | -0.197 | 0.119 | -0.0441 | 0.0881 | -0.0242 | 0.0126 |
| C8 | -1.726 | 1.454 | 3.064 | -0.005 | 0.323 | 0.128 | 0.0362 | -0.1679 | 0.0168 | 0.0261 |
| C9 | 2.959 | -2.101 | 2.578 | -0.200 | -0.152 | 0.027 | 0.1620 | 0.1557 | 0.0752 | 0.0270 |
| C10 | 3.363 | 3.834 | 3.151 | -0.003 | 0.006 | 0.113 | 0.0883 | -0.0170 | -0.2842 | 0.0162 |
| H11 | -5.482 | -6.145 | -2.403 | 0.153 | 0.109 | -0.218 | -0.0106 | -0.0188 | 0.0189 | 0.0039 |
| H12 | -7.255 | -3.520 | -3.298 | -0.122 | -0.048 | -0.056 | 0.0216 | -0.0065 | 0.0288 | 0.0020 |
| H13 | -6.298 | -3.731 | -0.099 | -0.016 | 0.060 | -0.061 | -0.0221 | 0.0206 | 0.1032 | 0.0024 |
| H14 | 1.237 | -0.401 | -5.400 | -0.209 | 0.172 | 0.011 | 0.0260 | 0.0039 | -0.0163 | 0.0025 |
| H15 | 2.787 | -2.452 | -2.792 | 0.013 | -0.135 | 0.128 | -0.0175 | 0.0240 | -0.0244 | 0.0033 |
| H16 | 3.594 | 2.287 | -2.449 | 0.105 | 0.090 | -0.113 | -0.0044 | 0.0099 | 0.0119 | 0.0005 |
| H17 | -1.789 | 2.856 | -2.276 | 0.195 | 0.020 | -0.027 | -0.0946 | -0.0360 | 0.0253 | 0.0099 |
| H18 | -0.052 | 3.883 | -4.356 | 0.022 | -0.027 | 0.037 | 0.0081 | -0.0045 | 0.0196 | -0.0005 |
| H19 | -1.675 | 1.033 | 5.113 | 0.030 | -0.013 | 0.116 | -0.0079 | 0.0275 | -0.0073 | 0.0007 |
| H20 | -2.625 | 2.788 | 2.118 | 0.070 | -0.077 | -0.274 | -0.0439 | 0.0714 | -0.0232 | 0.0011 |
| H21 | -2.942 | -0.608 | 2.489 | -0.136 | -0.137 | 0.256 | 0.0330 | 0.0563 | 0.0082 | 0.0051 |
| H22 | 3.065 | -1.978 | 4.659 | -0.206 | 0.183 | 0.060 | 0.0045 | -0.0197 | -0.0102 | 0.0026 |
| H23 | 2.221 | -3.400 | 1.747 | 0.113 | 0.160 | -0.062 | -0.0950 | -0.1634 | -0.0842 | 0.0158 |
| H24 | 5.095 | -1.942 | 1.597 | 0.013 | 0.100 | -0.214 | -0.0495 | -0.0062 | 0.0343 | 0.0043 |
| H25 | 5.605 | 3.610 | 2.441 | 0.259 | -0.176 | -0.025 | -0.0584 | 0.0119 | 0.0269 | 0.0089 |
| H26 | 2.650 | 5.674 | 2.625 | 0.102 | 0.077 | 0.254 | -0.0031 | -0.0013 | -0.0155 | 0.0022 |
| H27 | 3.135 | 3.722 | 4.771 | -0.168 | -0.104 | -0.327 | -0.0189 | -0.0173 | 0.2850 | 0.0441 |

Sum of the work: 0.2658 hartree. Energy above the relaxed shape: 0.2642 hartree

**O=C[C@@H]1C(=O)OC[C@H]1OC(F)(F)F**

| atom | x (bohr) | y (bohr) | z (bohr) | dx (bohr) | dy (bohr) | dz (bohr) | Fx (hartree/bohr) | Fy (hartree/bohr) | Fz (hartree/bohr) | work (hartree) |
| --- | --- | --- | --- | --- | --- | --- | --- | --- | --- | --- |
| O1 | 0.682 | 4.593 | 2.438 | 0.000 | 0.000 | 0.000 | 0.0000 | 0.0002 | 0.0019 | 0.0000 |
| C2 | -0.145 | 4.466 | 0.320 | 0.000 | 0.000 | 0.000 | 0.0005 | -0.0020 | -0.0031 | 0.0000 |
| C3 | -0.394 | 1.997 | -1.117 | 0.000 | 0.000 | 0.000 | 0.0109 | 0.0110 | -0.0044 | 0.0000 |
| C4 | -3.202 | 1.527 | -1.583 | 0.000 | 0.000 | 0.000 | 0.0662 | 0.1108 | -0.0863 | 0.0000 |
| O5 | -4.544 | 2.631 | -3.020 | 0.000 | 0.000 | 0.000 | -0.0080 | 0.0198 | -0.0214 | 0.0000 |
| O6 | -3.910 | -0.105 | -0.216 | 0.096 | 0.224 | -0.185 | -0.0627 | -0.1624 | 0.1412 | 0.0343 |
| C7 | -2.007 | -1.162 | 1.607 | 0.000 | 0.000 | 0.000 | 0.0026 | 0.0187 | -0.0200 | 0.0000 |
| C8 | 0.450 | -0.275 | 0.393 | 0.000 | 0.000 | 0.000 | 0.0036 | 0.0011 | 0.0007 | 0.0000 |
| O9 | 1.373 | -2.109 | -1.385 | 0.000 | 0.000 | 0.000 | -0.0003 | -0.0008 | 0.0010 | 0.0000 |
| C10 | 3.158 | -3.669 | -0.481 | 0.000 | 0.000 | 0.000 | 0.0014 | 0.0007 | -0.0011 | 0.0000 |
| F11 | 2.400 | -4.900 | 1.596 | 0.000 | 0.000 | 0.000 | -0.0007 | -0.0003 | 0.0007 | 0.0000 |
| F12 | 5.272 | -2.440 | 0.147 | 0.000 | 0.000 | 0.000 | -0.0006 | -0.0003 | 0.0000 | 0.0000 |
| F13 | 3.705 | -5.339 | -2.241 | 0.000 | 0.000 | 0.000 | -0.0003 | 0.0001 | 0.0002 | 0.0000 |
| H14 | -0.820 | 6.145 | -0.704 | 0.000 | 0.000 | 0.000 | 0.0000 | -0.0004 | 0.0002 | 0.0000 |
| H15 | 0.562 | 2.169 | -2.931 | 0.000 | 0.000 | 0.000 | 0.0014 | 0.0003 | 0.0006 | 0.0000 |
| H16 | -2.116 | -3.202 | 1.758 | 0.000 | 0.000 | 0.000 | -0.0085 | 0.0014 | -0.0065 | 0.0000 |
| H17 | -2.259 | -0.290 | 3.454 | 0.000 | 0.000 | 0.000 | -0.0055 | 0.0022 | -0.0035 | 0.0000 |
| H18 | 1.894 | 0.184 | 1.780 | 0.000 | 0.000 | 0.000 | 0.0002 | 0.0000 | -0.0001 | 0.0000 |

Sum of the work: 0.0343 hartree. Energy above the relaxed shape: 0.0293 hartree